Computed enthalpies of homolysis (isolated molecules, 298.15 K, some bonds left out, from a machine-learned potential, ±0.5 kcal/mol):

**OCCNCCl**

bond,radicals formed,enthalpy of homolysis (kcal/mol)
O-H,[O]CCNCCl + [H],107.4
N-H,OCC[N]CCl + [H],99.1
C-H,OCCN[CH]Cl + [H],96.6
C-O,[OH] + [CH2]CNCCl,95.5
C-H,O[CH]CNCCl + [H],94.0
C-H,OC[CH]NCCl + [H],93.1
C-N,[CH2]CO + [NH]CCl,88.6
C-N,[NH]CCO + [CH2]Cl,85.9
C-C,[CH2]O + [CH2]NCCl,82.4
C-Cl,[CH2]NCCO + [Cl],81.4

**CN(C)c1ccc(S(C)(=O)=O)nn1**

bond,radicals formed,enthalpy of homolysis (kcal/mol)
C-H,CN(C)c1c[c]c(S(C)(=O)=O)nn1 + [H],114.0
C-H,CN(C)c1[c]cc(S(C)(=O)=O)nn1 + [H],109.8
C-H,[CH2]S(=O)(=O)c1ccc(N(C)C)nn1 + [H],104.7
C-N,C[N]C + CS(=O)(=O)c1cc[c]nn1,100.1
C-H,[CH2]N(C)c1ccc(S(C)(=O)=O)nn1 + [H],91.1
C-S,CN(C)c1cc[c]nn1 + C[S](=O)=O,79.3
C-N,[CH3] + C[N]c1ccc(S(C)(=O)=O)nn1,77.6
C-S,CN(C)c1ccc([S](=O)=O)nn1 + [CH3],73.4

**COC1COC(NC(C)=O)C1**

bond,radicals formed,enthalpy of homolysis (kcal/mol)
N-H,COC1COC([N]C(C)=O)C1 + [H],107.2
C-H,COC1[CH]C(NC(C)=O)OC1 + [H],101.2
C-H,[CH2]C(=O)NC1CC(OC)CO1 + [H],98.3
C-H,[CH2]OC1COC(NC(C)=O)C1 + [H],97.9
C-H,CO[C]1COC(NC(C)=O)C1 + [H],96.8
C-N,COC1COC([NH])C1 + C[C]=O,96.1
C-N,COC1C[CH]OC1 + CC([NH])=O,95.6
C-H,COC1CO[C](NC(C)=O)C1 + [H],93.9
C-H,COC1[CH]OC(NC(C)=O)C1 + [H],91.8
C-C,COC1COC(N[C]=O)C1 + [CH3],87.1
C-O,C[O] + CC(=O)NC1C[CH]CO1,85.8
C-O,[CH3] + CC(=O)NC1CC([O])CO1,84.3

**CCc1cc(O)c(C)cc1C(C)C**

bond,radicals formed,enthalpy of homolysis (kcal/mol)
C-H,CCc1[c]c(O)c(C)cc1C(C)C + [H],112.6
C-O,CCc1c[c]c(C)cc1C(C)C + [OH],111.6
C-H,CCc1cc(O)c(C)[c]c1C(C)C + [H],111.4
C-C,CCc1cc(O)[c]cc1C(C)C + [CH3],104.2
C-H,[CH2]C(C)c1cc(C)c(O)cc1CC + [H],101.5
C-H,[CH2]Cc1cc(O)c(C)cc1C(C)C + [H],101.3
C-C,[CH2]C + Cc1cc(C(C)C)[c]cc1O,100.5
C-C,CCc1[c]cc(C)c(O)c1 + C[CH]C,99.8
C-H,CCc1cc(O)c(C)cc1[C](C)C + [H],90.9
C-H,[CH2]c1cc(C(C)C)c(CC)cc1O + [H],89.5
C-H,C[CH]c1cc(O)c(C)cc1C(C)C + [H],88.5
O-H,CCc1cc([O])c(C)cc1C(C)C + [H],84.0
C-C,[CH3] + [CH2]c1cc(O)c(C)cc1C(C)C,77.6
C-C,C[CH]c1cc(C)c(O)cc1CC + [CH3],75.5

**CCC=CC=NCl**

bond,radicals formed,enthalpy of homolysis (kcal/mol)
C-H,CC[C]=CC=NCl + [H],108.7
C-H,CCC=[C]C=NCl + [H],104.0
C-C,[CH2]C + [CH]=CC=NCl,102.4
C-H,[CH2]CC=CC=NCl + [H],101.9
C-H,C[CH]C=CC=NCl + [H],79.6
C-C,[CH3] + [CH2]C=CC=NCl,71.0
Cl-N,CCC=CC=[N] + [Cl],56.0

**C1=CC(c2ccncc2)C=CC1**

bond,radicals formed,enthalpy of homolysis (kcal/mol)
C-H,[c]1cnccc1C1C=CCC=C1 + [H],113.1
C-H,[C]1=CCC=CC1c1ccncc1 + [H],110.6
C-H,[C]1=CC(c2ccncc2)C=CC1 + [H],109.8
C-H,[c]1cc(C2C=CCC=C2)ccn1 + [H],107.1
C-C,[CH]1C=CCC=C1 + [c]1ccncc1,78.1
C-H,[CH]1C=CC(c2ccncc2)C=C1 + [H],76.1

**CC=C=CCCl**

bond,radicals formed,enthalpy of homolysis (kcal/mol)
C-H,CC=C=[C]CCl + [H],90.0
C-H,[CH2]C=C=CCCl + [H],89.3
C-H,C[C]=C=CCCl + [H],86.9
C-H,CC=C=C[CH]Cl + [H],86.7
C-C,[CH3] + [CH]=C=CCCl,79.9
C-C,[CH]=C=CC + [CH2]Cl,77.2
C-Cl,[CH2]C=C=CC + [Cl],71.3

**O=CCN=CCC(F)(F)F**

bond,radicals formed,enthalpy of homolysis (kcal/mol)
C-F,O=CCN=CC[C](F)F + [F],127.4
C-H,O=CCN=[C]CC(F)(F)F + [H],98.7
C-C,[CH]=NCC=O + [CH2]C(F)(F)F,92.2
C-H,O=CCN=C[CH]C(F)(F)F + [H],92.2
C-H,O=[C]CN=CCC(F)(F)F + [H],89.9
C-C,[CH2]C=NCC=O + F[C](F)F,88.1
C-H,O=C[CH]N=CCC(F)(F)F + [H],82.5
C-C,[CH]=O + [CH2]N=CCC(F)(F)F,70.0
C-N,[CH2]C=O + [N]=CCC(F)(F)F,68.0